# Calculated reaction energies (isolated molecules, 298.15 K, from a machine-learned potential, ±0.7 kcal/mol)

| reaction | type | heat of reaction (kcal/mol) | ΔG (kcal/mol) | log10 K |
| --- | --- | --- | --- | --- |
| CS(=O)(=O)c1ccc(C#N)cn1 + water, O -> CS(=O)(=O)c1ccc(C(N)=O)cn1 | addition of water to the C≡N bond | -19.6 | -8.2 | 6.0 |
| COC1CCCC1N=[N+]=[N-] + acetylene, C#C -> COC1CCCC1n1ccnn1 | addition of acetylene to the azide | -66.1 | -53.2 | 39.0 |